## Conformers (calculated, gas phase, atoms numbered as in the SMILES, hydrogens last, machine-learned potential, ±0.1 kcal/mol)

### C[Si](C)(C)n1ccc(O)n1

| conformer | shape | relative energy (kcal/mol) |
| --- | --- | --- |
| 1 | C1-Si2-N5-C6 2°; C7-C8-O9-H22 -180° | 0.00 |
| 2 | C1-Si2-N5-C6 180°; C7-C8-O9-H22 0° | 4.70 |

### CN1C[C@@H](S(C)(=O)=O)C[C@H](O)[C@@H]1C(=O)O[C@@]12COCN[C@@H]1CCS2

| conformer | shape | relative energy (kcal/mol) |
| --- | --- | --- |
| 1 | C3-C4-S5-C6 -172°; C9-C10-O11-H37 -96°; C10-C12-C13-O14 91°; C12-C13-O15-C16 180°; C13-O15-C16-C17 69°; C1 on N2 equatorial; S5 on C4 equatorial; O11 on C10 axial; C13 on C12 equatorial; O15 on C16 axial; S24 on C16 equatorial; C22 on C21 axial | 0.00 |
| 2 | C3-C4-S5-C6 -171°; C9-C10-O11-H37 -142°; C10-C12-C13-O14 98°; C12-C13-O15-C16 -180°; C13-O15-C16-C17 67°; C1 on N2 equatorial; S5 on C4 equatorial; O11 on C10 axial; C13 on C12 equatorial; O15 on C16 axial; S24 on C16 equatorial; C22 on C21 axial | 0.37 |
| 3 | C3-C4-S5-C6 67°; C9-C10-O11-H37 -153°; C10-C12-C13-O14 -58°; C12-C13-O15-C16 -179°; C13-O15-C16-C17 69°; C1 on N2 equatorial; S5 on C4 equatorial; O11 on C10 axial; C13 on C12 equatorial; O15 on C16 axial; S24 on C16 equatorial; C22 on C21 axial; hydrogen bond O11-H···O14 2.00 Å | 1.38 |
| 4 | C3-C4-S5-C6 -171°; C9-C10-O11-H37 -94°; C10-C12-C13-O14 95°; C12-C13-O15-C16 169°; C13-O15-C16-C17 -94°; C1 on N2 equatorial; S5 on C4 equatorial; O11 on C10 axial; C13 on C12 equatorial; O15 on C16 axial; S24 on C16 equatorial; C22 on C21 axial; hydrogen bond O11-H···N2 2.27 Å; hydrogen bond N20-H···O14 2.07 Å | 4.91 |
| 5 | C3-C4-S5-C6 -173°; C9-C10-O11-H37 -93°; C10-C12-C13-O14 93°; C12-C13-O15-C16 167°; C13-O15-C16-C17 64°; hydrogen bond O11-H···N2 2.27 Å | 6.04 |

### CN1C[C@@H](S(C)(=O)=O)C[C@H](O)[C@@H]1C(=O)O[C@]12COCN[C@H]1CCS2

| conformer | shape | relative energy (kcal/mol) |
| --- | --- | --- |
| 1 | C3-C4-S5-C6 -70°; C9-C10-O11-H37 -177°; C10-C12-C13-O14 -24°; C12-C13-O15-C16 174°; C13-O15-C16-C17 66°; C1 on N2 axial; S5 on C4 equatorial; O11 on C10 axial; C13 on C12 equatorial; O15 on C16 equatorial; S24 on C16 axial; C22 on C21 equatorial; hydrogen bond O11-H···O14 2.02 Å | 0.00 |
| 2 | C3-C4-S5-C6 60°; C9-C10-O11-H37 179°; C10-C12-C13-O14 -129°; C12-C13-O15-C16 -159°; C13-O15-C16-C17 -68°; C1 on N2 axial; S5 on C4 equatorial; O11 on C10 axial; C13 on C12 equatorial; O15 on C16 equatorial; S24 on C16 axial; C22 on C21 equatorial | 0.20 |
| 3 | C3-C4-S5-C6 -175°; C9-C10-O11-H37 178°; C10-C12-C13-O14 -11°; C12-C13-O15-C16 -177°; C13-O15-C16-C17 -63°; hydrogen bond O11-H···O14 2.05 Å | 0.48 |
| 4 | C3-C4-S5-C6 -173°; C9-C10-O11-H37 179°; C10-C12-C13-O14 -8°; C12-C13-O15-C16 174°; C13-O15-C16-C17 -178°; hydrogen bond O11-H···O14 2.06 Å | 1.14 |
| 5 | C3-C4-S5-C6 65°; C9-C10-O11-H37 65°; C10-C12-C13-O14 78°; C12-C13-O15-C16 -180°; C13-O15-C16-C17 -63°; C1 on N2 equatorial; S5 on C4 equatorial; O11 on C10 axial; C13 on C12 equatorial; O15 on C16 equatorial; S24 on C16 axial; C22 on C21 equatorial | 2.89 |

### CCOc1cc(C(=O)Nc2coc(C(F)(F)F)n2)ncn1

| conformer | shape | relative energy (kcal/mol) |
| --- | --- | --- |
| 1 | C1-C2-O3-C4 -179°; C2-O3-C4-C5 180°; C5-C6-C7-O8 1°; C6-C7-N9-C10 -180°; C7-N9-C10-C11 0° | 0.00 |
| 2 | C1-C2-O3-C4 82°; C2-O3-C4-C5 -179°; C5-C6-C7-O8 0°; C6-C7-N9-C10 180°; C7-N9-C10-C11 0° | 0.37 |
| 3 | C1-C2-O3-C4 -179°; C2-O3-C4-C5 -1°; C5-C6-C7-O8 -1°; C6-C7-N9-C10 180°; C7-N9-C10-C11 -1° | 3.15 |

### NCCOC(=O)[C@@H](O)F

| conformer | shape | relative energy (kcal/mol) |
| --- | --- | --- |
| 1 | H10-N1-C2-C3 -57°; N1-C2-C3-O4 63°; C2-C3-O4-C5 -166°; C3-O4-C5-O6 -3°; O4-C5-C7-O8 164°; hydrogen bond O8-H···O6 2.15 Å | 0.00 |
| 2 | H10-N1-C2-C3 60°; N1-C2-C3-O4 61°; C2-C3-O4-C5 86°; C3-O4-C5-O6 -2°; O4-C5-C7-O8 162°; hydrogen bond O8-H···O6 2.15 Å | 0.62 |
| 3 | H10-N1-C2-C3 77°; N1-C2-C3-O4 -179°; C2-C3-O4-C5 85°; C3-O4-C5-O6 -2°; O4-C5-C7-O8 162°; hydrogen bond O8-H···O6 2.14 Å | 0.77 |
| 4 | H10-N1-C2-C3 76°; N1-C2-C3-O4 -179°; C2-C3-O4-C5 179°; C3-O4-C5-O6 -3°; O4-C5-C7-O8 162°; hydrogen bond O8-H···O6 2.15 Å | 1.04 |
| 5 | H10-N1-C2-C3 58°; N1-C2-C3-O4 58°; C2-C3-O4-C5 82°; C3-O4-C5-O6 3°; O4-C5-C7-O8 -44° | 2.05 |

17
NCCOC(=O)[C@@H](O)F conformer 1, 0.00 kcal/mol
N 1.288 -0.859 2.215
C 1.922 -0.840 0.908
C 0.974 -0.869 -0.271
O 0.185 0.339 -0.202
C -0.893 0.371 -0.969
O -1.243 -0.487 -1.739
C -1.713 1.640 -0.746
O -2.595 1.823 -1.759
F -2.368 1.439 0.462
H 0.651 -0.079 2.305
H 0.744 -1.702 2.338
H 2.587 -1.699 0.825
H 2.545 0.052 0.840
H 0.302 -1.725 -0.231
H 1.503 -0.882 -1.224
H -1.096 2.526 -0.625
H -2.793 0.951 -2.127

17
NCCOC(=O)[C@@H](O)F conformer 2, 0.62 kcal/mol
N 0.329 -2.040 1.693
C -0.071 -0.657 1.893
C 0.762 0.379 1.164
O 0.696 0.172 -0.267
C -0.323 0.750 -0.887
O -1.202 1.391 -0.369
C -0.258 0.552 -2.400
O -1.471 0.786 -2.963
F 0.687 1.465 -2.846
H 1.279 -2.187 2.004
H 0.302 -2.277 0.710
H -1.113 -0.547 1.595
H -0.023 -0.430 2.959
H 0.424 1.389 1.388
H 1.818 0.276 1.401
H 0.097 -0.435 -2.683
H -1.934 1.412 -2.391

17
NCCOC(=O)[C@@H](O)F conformer 3, 0.77 kcal/mol
N -1.316 2.756 0.429
C -0.828 1.425 0.770
C 0.450 1.187 -0.008
O 0.976 -0.129 0.269
C 0.469 -1.116 -0.452
O -0.397 -1.020 -1.286
C 1.138 -2.454 -0.144
O 0.362 -3.482 -0.576
F 2.348 -2.421 -0.820
H -1.764 2.746 -0.478
H -2.011 3.062 1.094
H -1.534 0.619 0.553
H -0.604 1.397 1.835
H 1.226 1.879 0.301
H 0.276 1.280 -1.077
H 1.366 -2.579 0.910
H -0.158 -3.151 -1.320

17
NCCOC(=O)[C@@H](O)F conformer 4, 1.04 kcal/mol
N 1.571 2.060 -1.959
C 1.403 1.355 -0.694
C 0.188 0.465 -0.809
O 0.032 -0.199 0.462
C -1.011 -1.007 0.553
O -1.843 -1.190 -0.299
C -1.051 -1.746 1.889
O -2.292 -2.245 2.119
F -0.115 -2.764 1.772
H 0.902 2.814 -2.041
H 2.489 2.476 -2.016
H 1.289 2.009 0.177
H 2.280 0.734 -0.523
H 0.316 -0.278 -1.592
H -0.714 1.038 -1.021
H -0.740 -1.126 2.724
H -2.703 -2.395 1.257

### O=C(O)c1ccc(C2CCC2)s1

| conformer | shape | relative energy (kcal/mol) |
| --- | --- | --- |
| 1 | O1-C2-O3-H13 0°; O1-C2-C4-C5 -180°; C6-C7-C8-C9 127° | 0.00 |
| 2 | O1-C2-O3-H13 0°; O1-C2-C4-C5 0°; C6-C7-C8-C9 126° | 0.08 |
| 3 | O1-C2-O3-H13 0°; O1-C2-C4-C5 -1°; C6-C7-C8-C9 -115° | 0.46 |
| 4 | O1-C2-O3-H13 0°; O1-C2-C4-C5 180°; C6-C7-C8-C9 53° | 0.48 |
| 5 | O1-C2-O3-H13 0°; O1-C2-C4-C5 0°; C6-C7-C8-C9 -52° | 0.50 |